One bond to hydrogen stretched or pressed: calculated positions (Å) and forces (eV/Å, ±0.009); atoms in the order of the SMILES, hydrogens last

molecule	bond	relaxed length (Å)	length (Å)	force on H, away from its neighbour (eV/Å)	energy above the relaxed shape (eV)
COOC/C=C/CC(N)=O	C5–H16	1.085	0.998	3.834	0.153
O=[N+]([O-])[C@@H](O)Cc1ccncc1	C11–H19	1.083	1.191	-2.767	0.166
CCCN[N+](=O)[O-]	C2–H12	1.091	1.200	-2.620	0.159
C#CCCC(=O)/C=C(/O)c1cccs1	C3–H16	1.089	1.003	3.667	0.145

**COOC/C=C/CC(N)=O**

atom x y z Fx Fy Fz
C1 0.538 -1.894 -2.427 0.043 0.040 -0.017
O2 0.535 -0.753 -1.591 0.010 -0.005 -0.004
O3 1.927 -0.566 -1.206 -0.017 0.011 -0.013
C4 1.956 -0.666 0.217 -0.037 -0.065 0.045
C5 1.170 0.432 0.848 -1.239 -3.429 0.497
C6 0.012 0.219 1.471 -0.017 -0.100 0.015
C7 -0.906 1.306 1.924 0.014 0.015 0.000
C8 -2.094 1.531 0.990 -0.017 0.000 -0.001
N9 -1.931 1.098 -0.284 -0.009 0.017 -0.006
O10 -3.104 2.087 1.376 0.006 -0.002 0.000
H11 -0.497 -2.019 -2.734 -0.035 -0.007 -0.009
H12 0.874 -2.776 -1.881 0.006 -0.019 0.013
H13 1.170 -1.731 -3.299 -0.016 -0.005 0.019
H14 3.022 -0.596 0.440 0.007 -0.001 -0.001
H15 1.585 -1.645 0.530 0.014 -0.001 -0.012
H16 1.503 1.363 0.709 1.290 3.572 -0.528
H17 -0.342 -0.801 1.579 -0.014 0.003 0.006
H18 -0.374 2.258 1.980 -0.006 -0.004 -0.001
H19 -1.328 1.110 2.908 0.004 -0.001 -0.005
H20 -2.667 1.294 -0.937 0.007 -0.005 0.008
H21 -1.081 0.666 -0.602 0.008 -0.014 -0.008

**O=[N+]([O-])[C@@H](O)Cc1ccncc1**

atom x y z Fx Fy Fz
O1 -1.922 1.392 -0.917 -0.004 -0.006 -0.005
N2 -1.150 2.017 -0.212 0.013 0.017 -0.004
O3 -0.532 3.017 -0.534 -0.003 -0.009 0.003
C4 -0.864 1.459 1.177 -0.002 0.020 0.001
O5 -1.868 0.600 1.548 -0.004 -0.005 0.004
C6 0.533 0.835 1.131 -0.004 0.013 -0.026
C7 0.624 -0.303 0.156 -0.006 -0.073 -0.007
C8 0.239 -1.594 0.511 0.017 0.040 -0.006
C9 0.306 -2.604 -0.442 -0.007 -0.014 0.033
N10 0.723 -2.416 -1.696 0.068 0.133 -0.133
C11 1.091 -1.176 -2.027 0.755 0.185 -2.399
C12 1.058 -0.099 -1.151 0.037 0.047 -0.079
H13 -0.880 2.324 1.833 0.004 -0.012 0.001
H14 -2.057 0.022 0.799 -0.002 -0.004 -0.004
H15 1.248 1.618 0.880 -0.006 -0.006 0.009
H16 0.740 0.489 2.142 0.006 0.000 0.010
H17 -0.097 -1.814 1.515 -0.005 -0.003 0.006
H18 0.014 -3.614 -0.184 0.005 0.016 -0.010
H19 1.463 -1.024 -3.148 -0.864 -0.343 2.606
H20 1.368 0.882 -1.485 0.000 0.003 -0.001

**CCCN[N+](=O)[O-]**

atom x y z Fx Fy Fz
C1 -0.241 -1.958 0.805 -0.113 0.037 -0.043
C2 -0.113 -0.821 -0.199 -2.108 0.605 -0.751
C3 0.555 0.391 0.433 -0.143 0.031 -0.046
N4 0.701 1.533 -0.459 0.008 0.022 -0.006
N5 -0.465 2.149 -0.870 -0.022 0.001 0.000
O6 -0.402 2.763 -1.923 0.013 -0.013 0.007
O7 -1.431 2.071 -0.134 0.005 0.017 0.008
H8 0.735 -2.253 1.189 0.036 0.003 -0.003
H9 -0.700 -2.833 0.350 0.004 0.011 0.006
H10 -0.858 -1.657 1.652 0.006 -0.009 -0.002
H11 0.473 -1.145 -1.061 -0.085 0.021 -0.035
H12 -1.198 -0.504 -0.602 2.376 -0.685 0.866
H13 -0.001 0.728 1.304 0.007 -0.001 0.000
H14 1.566 0.149 0.758 0.017 -0.029 -0.002
H15 1.281 1.416 -1.277 -0.002 -0.009 0.004

**C#CCCC(=O)/C=C(/O)c1cccs1**

atom x y z Fx Fy Fz
C1 4.014 1.486 -3.705 0.059 0.001 -0.044
C2 3.016 1.461 -3.030 0.027 0.015 0.046
C3 1.820 1.403 -2.192 2.742 0.717 1.975
C4 1.950 0.344 -1.106 0.050 0.033 0.065
C5 0.716 0.269 -0.226 0.010 -0.025 -0.005
O6 -0.229 1.016 -0.412 -0.006 0.022 -0.020
C7 0.793 -0.753 0.821 0.031 -0.001 0.001
C8 -0.218 -1.292 1.536 -0.031 0.010 0.012
O9 0.115 -2.355 2.321 -0.017 -0.009 0.011
C10 -1.634 -0.931 1.547 -0.008 -0.031 -0.004
C11 -2.244 0.295 1.492 0.009 0.043 0.001
C12 -3.654 0.212 1.610 0.008 -0.009 0.007
C13 -4.096 -1.072 1.754 0.020 0.017 -0.009
S14 -2.809 -2.193 1.739 0.009 -0.001 -0.002
H15 4.888 1.517 -4.306 -0.015 0.000 0.007
H16 1.016 1.208 -2.759 -2.935 -0.728 -2.074
H17 1.641 2.377 -1.736 0.065 -0.003 0.040
H18 2.128 -0.640 -1.545 -0.001 -0.010 -0.008
H19 2.814 0.549 -0.470 0.001 -0.020 0.006
H20 1.761 -1.207 0.983 0.002 0.003 -0.005
H21 -0.608 -2.536 2.931 0.018 0.004 -0.007
H22 -1.692 1.211 1.366 -0.013 -0.017 0.001
H23 -4.310 1.068 1.589 -0.001 0.000 -0.002
H24 -5.110 -1.421 1.845 -0.022 -0.010 0.006